Reaction energies (computed, gas phase, 298.15 K, ±0.03 eV):

| reaction | type | heat of reaction (eV) | Gibbs energy of reaction (eV) | log10 K |
| --- | --- | --- | --- | --- |
| C=CCC(C)(C)C1CC1 + [H][H] ⇌ C=CCC(C)(C)CCC | opening of the three-membered ring with hydrogen | -1.568 | -1.233 | 20.8 |
| NCc1coc([N+](=O)[O-])n1 + ClCl ⇌ NC(Cl)c1coc([N+](=O)[O-])n1 + Cl | chlorination of a saturated carbon | -1.402 | -1.366 | 23.1 |
| CCc1ccc(C(N)=O)[nH]1 + C ⇌ CC + Cc1ccc(C(N)=O)[nH]1 | exchange of groups with methane | 0.102 | 0.055 | -0.9 |
| c1csc(-c2cnco2)c1 + ClCl ⇌ Clc1ccc(-c2cnco2)s1 + Cl | chlorination of the aromatic ring | -1.084 | -1.068 | 18.1 |